# Calculated isomers of C5H8O2S (isolated molecules, 298.15 K, machine-learned potential, ±1.5 kJ/mol)

isomer: relative enthalpy (kJ/mol)
- C=C[C@H]1O[C@@H]1[S@](C)=O: 268
- C#CCCS(C)(=O)=O: 208
- CS[C@H]1O[C@@H]1C(C)=O: 146
- CSC(=O)C[C@H]1CO1: 123
- CS/C=C\[C@H](O)C=O: 116
- CS[C@H](C=O)/C=C\O: 98
- COC(=O)[C@H]1C[C@@H]1S: 76
- CS[C@H]1CCOC1=O: 0